**Computed proton affinities (gas phase, 298.15 K, machine-learned potential, ±0.6 kcal/mol)**

**CC(=O)OC1CCC(C(=O)O)CC1**

ion formed: atom | proton affinity (kcal/mol)
- CC(=O)OC1CCC(C(O)=[OH+])CC1: O | 203.9
- CC(=[OH+])OC1CCC(C(=O)O)CC1: O | 202.1
- CC(=O)OC1CCC(C(=O)[OH2+])CC1: O | 186.8

**CC(=O)OC1CCC(C(C)(C)C)CC1**

- CC(=[OH+])OC1CCC(C(C)(C)C)CC1: O | 204.0
- CC(=O)[OH+]C1CCC(C(C)(C)C)CC1: O | 187.4

**CC(=O)OC1CCC(C(F)(F)F)CC1**

- CC(=[OH+])OC1CCC(C(F)(F)F)CC1: O | 197.8
- CC(=O)[OH+]C1CCC(C(F)(F)F)CC1: O | 180.6

**CC(=O)OC1CCC(F)CC1**

- CC(=[OH+])OC1CCC(F)CC1: O | 201.0

**CC(=O)OC1CCC([N+](=O)[O-])CC1**

- CC(=[OH+])OC1CCC([N+](=O)[O-])CC1: O | 196.2